**Reaction thermochemistry, calculated (gas phase, 298.15 K, from a machine-learned potential, ±0.03 eV)**

| reaction | reaction enthalpy (eV) |
| --- | --- |
| CSc1ccc(C(=O)O)o1 + OO (hydrogen peroxide) -> CS(=O)c1ccc(C(=O)O)o1 + O (water) | -2.029 |
| CSc1ccc(C(=O)O)o1 + ClCl (chlorine) -> CSc1oc(C(=O)O)cc1Cl + Cl (hydrogen chloride) | -1.103 |
| CSc1ccc(C(=O)O)o1 + CO (methanol) -> COC(=O)c1ccc(SC)o1 + O (water) | -0.216 |
| CSc1ccc(C(=O)O)o1 + ClCl (chlorine) -> O=C(O)c1ccc(SCCl)o1 + Cl (hydrogen chloride) | -1.139 |
| CSc1ccc(C(=O)O)o1 + O[N+](=O)[O-] (nitric acid) -> CSc1cc([N+](=O)[O-])c(C(=O)O)o1 + O (water) | -0.972 |
| CSc1ccc(C(=O)O)o1 + CN (methylamine) -> CNC(=O)c1ccc(SC)o1 + O (water) | -0.398 |
| CSc1ccc(C(=O)O)o1 + O[N+](=O)[O-] (nitric acid) -> CSc1oc(C(=O)O)cc1[N+](=O)[O-] + O (water) | -1.195 |
| CSc1ccc(C(=O)O)o1 -> CSc1ccco1 (2-methylthiofuran) + O=C=O (carbon dioxide) | -0.221 |